## Electron affinities of radicals (computed, isolated molecules, 298.15 K, from a machine-learned potential, ±0.5 kcal/mol)

radical: anion; electron affinity (kcal/mol)
- Cc1cc2c(o1)[N]CC2: Cc1cc2c(o1)[N-]CC2; 20.4
- CN(C)c1cccc(C(=O)OCC[NH])c1: CN(C)c1cccc(C(=O)OCC[NH-])c1; 24.4
- [CH2]C(=O)c1cn[nH]n1: [CH2-]C(=O)c1cn[nH]n1; 48.4
- [O]CC1=CC(c2ccccc2)C1: [O-]CC1=CC(c2ccccc2)C1; 49.1
- CS(=O)(=O)C1CC1[CH]C(=O)O: CS(=O)(=O)C1CC1[CH-]C(=O)O; 54.0
- CC(C)(C)c1c([S])cccc1Cc1ccccc1: CC(C)(C)c1c([S-])cccc1Cc1ccccc1; 57.6
- CS(=O)(=O)[C]1CC1CC(=O)O: CS(=O)(=O)[C-]1CC1CC(=O)O; 58.7
- [CH2]S(=O)(=O)C1CC1CC(=O)O: [CH2-]S(=O)(=O)C1CC1CC(=O)O; 60.2
- [CH2]C(=O)Nc1ccc([N+](=O)[O-])nc1: [CH2-]C(=O)Nc1ccc([N+](=O)[O-])nc1; 61.1
- CC(=O)[N]c1ccc([N+](=O)[O-])nc1: CC(=O)[N-]c1ccc([N+](=O)[O-])nc1; 83.3
- CS(=O)(=O)C1CC1CC([O])=O: CS(=O)(=O)C1CC1CC(=O)[O-]; 92.7
- CC(=O)C1=N[N]N=C1: CC(=O)c1cn[n-]n1; 93.3